## Electron affinities of radicals, calculated (gas phase, 298.15 K, ±3 kJ/mol)

radical                           anion                              electron affinity (kJ/mol)
NC[N]S(=O)(=O)c1cccc(C(=O)O)c1    NC[N-]S(=O)(=O)c1cccc(C(=O)O)c1    328
NCNS(=O)(=O)c1cccc(C([O])=O)c1    NCNS(=O)(=O)c1cccc(C(=O)[O-])c1    395
NC[N]S(=O)(=O)c1cccc(C(F)(F)F)c1  NC[N-]S(=O)(=O)c1cccc(C(F)(F)F)c1  343
NC[N]S(=O)(=O)c1cccc(C(N)=O)c1    NC[N-]S(=O)(=O)c1cccc(C(N)=O)c1    338
[NH]C(=O)c1cccc(S(=O)(=O)NCN)c1   [NH-]C(=O)c1cccc(S(=O)(=O)NCN)c1   335